Conformers (computed, gas phase, atoms numbered as in the SMILES, hydrogens last, from a machine-learned potential, ±0.4 kJ/mol)

**CP(C)c1ccc(C(=O)N[C@@]2(O)CC[C@H]3SC[C@H]32)c(C#N)n1**

| conformer | shape | relative energy (kJ/mol) |
| --- | --- | --- |
| 1 | C1-P2-C4-C5 144°; C6-C7-C8-O9 -4°; C7-C8-N10-C11 -179°; C8-N10-C11-O12 56°; N10-C11-O12-H32 -61°; hydrogen bond N10-H···N21 2.26 Å; hydrogen bond O12-H···O9 2.10 Å | 0.0 |
| 2 | C1-P2-C4-C5 -141°; C6-C7-C8-O9 -24°; C7-C8-N10-C11 180°; C8-N10-C11-O12 55°; N10-C11-O12-H32 -60°; hydrogen bond O12-H···O9 2.06 Å | 0.7 |
| 3 | C1-P2-C4-C5 131°; C6-C7-C8-O9 -4°; C7-C8-N10-C11 177°; C8-N10-C11-O12 -53°; N10-C11-O12-H32 61°; hydrogen bond N10-H···N21 2.23 Å; hydrogen bond O12-H···O9 2.06 Å | 3.5 |
| 4 | C1-P2-C4-C5 62°; C6-C7-C8-O9 10°; C7-C8-N10-C11 178°; C8-N10-C11-O12 -53°; N10-C11-O12-H32 61°; hydrogen bond O12-H···O9 2.04 Å | 3.7 |
| 5 | C1-P2-C4-C5 134°; C6-C7-C8-O9 38°; C7-C8-N10-C11 -157°; C8-N10-C11-O12 66°; N10-C11-O12-H32 60° | 14.4 |

**COC(=O)[C@@H](CN)C[S@@](C)=O**

| conformer | shape | relative energy (kJ/mol) |
| --- | --- | --- |
| 1 | C1-O2-C3-O4 0°; O2-C3-C5-C6 45°; C3-C5-C6-N7 179°; C5-C6-N7-H18 -85°; C3-C5-C8-S9 -74°; hydrogen bond N7-H···O11 2.17 Å | 0.0 |
| 2 | C1-O2-C3-O4 -8°; O2-C3-C5-C6 112°; C3-C5-C6-N7 72°; C5-C6-N7-H18 -177°; C3-C5-C8-S9 73°; hydrogen bond N7-H···O4 2.28 Å | 7.3 |
| 3 | C1-O2-C3-O4 2°; O2-C3-C5-C6 53°; C3-C5-C6-N7 62°; C5-C6-N7-H18 83°; C3-C5-C8-S9 179° | 7.3 |
| 4 | C1-O2-C3-O4 1°; O2-C3-C5-C6 164°; C3-C5-C6-N7 -60°; C5-C6-N7-H18 -158°; C3-C5-C8-S9 148° | 9.1 |
| 5 | C1-O2-C3-O4 1°; O2-C3-C5-C6 -72°; C3-C5-C6-N7 77°; C5-C6-N7-H18 -67°; C3-C5-C8-S9 172° | 12.2 |

**CC(=O)[C@@H]1C[C@@H]1[C@@H]1CO1**

| conformer | shape | relative energy (kJ/mol) |
| --- | --- | --- |
| 1 | C1-C2-C4-C5 -160°; C5-C6-C7-C8 175° | 0.0 |
| 2 | C1-C2-C4-C5 176°; C5-C6-C7-C8 -29° | 8.2 |
| 3 | C1-C2-C4-C5 1°; C5-C6-C7-C8 65° | 8.6 |
| 4 | C1-C2-C4-C5 149°; C5-C6-C7-C8 45° | 13.6 |

**CC(=O)[C@@H]1C[C@@H]1[C@H]1CO1**

| conformer | shape | relative energy (kJ/mol) |
| --- | --- | --- |
| 1 | C1-C2-C4-C5 -167°; C5-C6-C7-C8 127° | 0.0 |
| 2 | C1-C2-C4-C5 -160°; C5-C6-C7-C8 9° | 6.3 |
| 3 | C1-C2-C4-C5 -23°; C5-C6-C7-C8 -121° | 11.1 |

**CC(=O)[C@@H]1C[C@H]1[C@@H]1CO1**

| conformer | shape | relative energy (kJ/mol) |
| --- | --- | --- |
| 1 | C1-C2-C4-C5 -143°; C5-C6-C7-C8 116° | 0.0 |
| 2 | C1-C2-C4-C5 -147°; C5-C6-C7-C8 13° | 7.5 |

**CO[C@@H]1CCCC[C@@H]1/C=C/n1cnc(S(C)(=O)=O)n1**

| conformer | shape | relative energy (kJ/mol) |
| --- | --- | --- |
| 1 | C1-O2-C3-C4 -76°; C7-C8-C9-C10 116°; C9-C10-N11-C12 179°; N13-C14-S15-C16 44°; O2 on C3 axial; C9 on C8 equatorial | 0.0 |
| 2 | C1-O2-C3-C4 -73°; C7-C8-C9-C10 1°; C9-C10-N11-C12 -178°; N13-C14-S15-C16 47°; O2 on C3 axial; C9 on C8 equatorial | 1.1 |
| 3 | C1-O2-C3-C4 -133°; C7-C8-C9-C10 -8°; C9-C10-N11-C12 -175°; N13-C14-S15-C16 -8°; O2 on C3 axial; C9 on C8 equatorial | 3.9 |
| 4 | C1-O2-C3-C4 -172°; C7-C8-C9-C10 -140°; C9-C10-N11-C12 179°; N13-C14-S15-C16 172°; O2 on C3 equatorial; C9 on C8 axial | 5.6 |